Computed bonds broken and formed (gas phase, 298.15 K, bond dissociation enthalpies in kJ/mol, ±3 kJ/mol)

COC(=O)c1cccc(C(=O)OCC=O)c1 + ClCl (chlorine) -> Cl (hydrogen chloride) + COC(=O)c1cc(C(=O)OCC=O)ccc1Cl; broken H-C in COC(=O)c1cccc(C(=O)OCC=O)c1 476.7, Cl-Cl in ClCl (chlorine) 242.0; formed H-Cl in Cl (hydrogen chloride) 431.1, C-Cl in COC(=O)c1cc(C(=O)OCC=O)ccc1Cl 387.7; ΔH 718.7 - 818.8 = -100.1 kJ/mol

COC(=O)c1cccc(C(=O)OCF)c1 + N (ammonia) -> COC(=O)c1cccc(N)c1 + O=COCF; broken C-C in COC(=O)c1cccc(C(=O)OCF)c1 450.3, N-H in N (ammonia) 448.6; formed C-N in COC(=O)c1cccc(N)c1 437.6, C-H in O=COCF 413.4; ΔH 898.9 - 851.0 = 47.9 kJ/mol

COC(=O)c1cccc(C(=O)OCN(C)C)c1 + S (hydrogen sulfide) -> CN(C)CS + COC(=O)c1cccc(C(=O)O)c1; broken C-O in COC(=O)c1cccc(C(=O)OCN(C)C)c1 360.9, S-H in S (hydrogen sulfide) 380.5; formed C-S in CN(C)CS 287.0, O-H in COC(=O)c1cccc(C(=O)O)c1 459.4; ΔH 741.4 - 746.4 = -5.0 kJ/mol

COC(=O)c1cccc(C(=O)OCO)c1 + OO (hydrogen peroxide) -> COC(=O)c1cccc(O)c1 + O=C(O)OCO; broken C-C in COC(=O)c1cccc(C(=O)OCO)c1 454.4, O-O in OO (hydrogen peroxide) 209.5; formed C-O in COC(=O)c1cccc(O)c1 468.2, C-O in O=C(O)OCO 472.4; ΔH 663.9 - 940.6 = -276.7 kJ/mol